Computed isomers (isolated molecules, 298.15 K)

**C6H13FN2 (±0.4 kcal/mol)**

{"isomer": "NCC1CCN(F)CC1", "delta_h_relative_to_the_lowest_isomer_listed_kcal_per_mol": 50.1}
{"isomer": "C/N=C(\\CCF)N(C)C", "delta_h_relative_to_the_lowest_isomer_listed_kcal_per_mol": 27.9}
{"isomer": "NCN1CCC(F)CC1", "delta_h_relative_to_the_lowest_isomer_listed_kcal_per_mol": 11.1}
{"isomer": "NC[C@@H]1CCC[C@@H](F)N1", "delta_h_relative_to_the_lowest_isomer_listed_kcal_per_mol": 1.9}
{"isomer": "N[C@@H]1CC[C@@H](F)[C@H](N)C1", "delta_h_relative_to_the_lowest_isomer_listed_kcal_per_mol": 0.0}
{"isomer": "CCN1CCN(F)CC1", "delta_h_relative_to_the_lowest_isomer_listed_kcal_per_mol": 58.2}

**C7H10BrF3OS (±0.2 kcal/mol)**

{"isomer": "FC(F)(F)O[C@@H]1CCC[C@H](S)[C@H]1Br", "delta_h_relative_to_the_lowest_isomer_listed_kcal_per_mol": 0.9}
{"isomer": "FC(F)(F)O[C@@H]1CCC[C@@H](S)[C@@H]1Br", "delta_h_relative_to_the_lowest_isomer_listed_kcal_per_mol": 1.1}
{"isomer": "FC(F)(F)O[C@@H]1CCC[C@H](S)[C@@H]1Br", "delta_h_relative_to_the_lowest_isomer_listed_kcal_per_mol": 1.1}
{"isomer": "FC(F)(F)O[C@@H]1CCC[C@@H](S)[C@H]1Br", "delta_h_relative_to_the_lowest_isomer_listed_kcal_per_mol": 0.0}

**C10H16O2 (±0.5 kcal/mol)**

{"isomer": "CC(=O)[C@@H]1CCC[C@@H](C(C)=O)C1", "delta_h_relative_to_the_lowest_isomer_listed_kcal_per_mol": 0.0}
{"isomer": "O=C(O)[C@H]1CC[C@H](C2CC2)CC1", "delta_h_relative_to_the_lowest_isomer_listed_kcal_per_mol": 5.0}
{"isomer": "CC#CCC(=O)C[C@@H](O)C(C)C", "delta_h_relative_to_the_lowest_isomer_listed_kcal_per_mol": 42.3}
{"isomer": "CC(=O)OC1=CCC[C@@H]1C(C)C", "delta_h_relative_to_the_lowest_isomer_listed_kcal_per_mol": 8.4}

**C12H20S (±0.6 kcal/mol)**

{"isomer": "C1CC[C@@H]2[C@@H](C1)C[C@H]1CCSC[C@H]12", "delta_h_relative_to_the_lowest_isomer_listed_kcal_per_mol": 1.8}
{"isomer": "C1CC[C@@]23SCCC[C@@H]2CC[C@H]3C1", "delta_h_relative_to_the_lowest_isomer_listed_kcal_per_mol": 0.0}

**C7H8FNS2 (±0.5 kcal/mol)**

{"isomer": "FCSSCc1ccncc1", "delta_h_relative_to_the_lowest_isomer_listed_kcal_per_mol": 0.0}
{"isomer": "CSc1cccnc1SCF", "delta_h_relative_to_the_lowest_isomer_listed_kcal_per_mol": 4.2}

**C10H11NOS (±0.2 kcal/mol)**

{"isomer": "CS/C=C\\c1cccc(C(N)=O)c1", "delta_h_relative_to_the_lowest_isomer_listed_kcal_per_mol": 0.0}
{"isomer": "CS/C=C/c1cccc(C(N)=O)c1", "delta_h_relative_to_the_lowest_isomer_listed_kcal_per_mol": 0.3}

**C18H32N4O2 (±0.3 kcal/mol)**

{"isomer": "CC[C@@]1(/C=N/O)CCC[C@H]2[C@@H](C(=O)N[C@@H]3C[C@H]3N)CN(C)C[C@@]21C", "delta_h_relative_to_the_lowest_isomer_listed_kcal_per_mol": 8.9}
{"isomer": "CC[C@@]1(/C=N\\O)CCC[C@@H]2[C@@H](C(=O)N[C@@H]3C[C@@H]3N)CN(C)C[C@]21C", "delta_h_relative_to_the_lowest_isomer_listed_kcal_per_mol": 0.0}
{"isomer": "CC[C@@]1(/C=N\\O)CCC[C@@H]2[C@H](C(=O)N[C@@H]3C[C@@H]3N)CN(C)C[C@]21C", "delta_h_relative_to_the_lowest_isomer_listed_kcal_per_mol": 2.9}
{"isomer": "CC[C@@]1(/C=N\\O)CCC[C@@H]2[C@H](C(=O)N[C@@H]3C[C@H]3N)CN(C)C[C@@]21C", "delta_h_relative_to_the_lowest_isomer_listed_kcal_per_mol": 2.8}

**C8H16ClOPS (±0.2 kcal/mol)**

{"isomer": "CP(C)[C@@H]1[C@H](CCO)SC[C@@H]1Cl", "delta_h_relative_to_the_lowest_isomer_listed_kcal_per_mol": 0.9}
{"isomer": "CP(C)[C@@H]1[C@H](Cl)CS[C@H]1CCO", "delta_h_relative_to_the_lowest_isomer_listed_kcal_per_mol": 0.5}
{"isomer": "CP(C)[C@@H]1[C@@H](Cl)CS[C@@H]1CCO", "delta_h_relative_to_the_lowest_isomer_listed_kcal_per_mol": 0.2}
{"isomer": "CP(C)[C@H]1[C@H](CCO)SC[C@@H]1Cl", "delta_h_relative_to_the_lowest_isomer_listed_kcal_per_mol": 0.0}